Isomers, computed (isolated molecules, 298.15 K)

C11H11F2N5O6 (±1.4 kJ/mol)

isomer,relative enthalpy (kJ/mol)
O=C(O[C@H]1CNOC1)c1ncc(NC(=O)[C@H](C(F)F)[N+](=O)[O-])cn1,0.0
O=C(O[C@H]1CNOC1)c1ncc(NC(=O)[C@@H](C(F)F)[N+](=O)[O-])cn1,0.6

C12H13ClN2O3S (±1.2 kJ/mol)

isomer,relative enthalpy (kJ/mol)
O=[N+]([O-])[C@H]1CSc2cc(O[C@@H]3C[C@@H](Cl)CN3)ccc21,0.0
O=[N+]([O-])[C@H]1CSc2cc(O[C@@H]3C[C@H](Cl)CN3)ccc21,0.1
O=[N+]([O-])[C@H]1CSc2cc(O[C@H]3C[C@H](Cl)CN3)ccc21,0.4
O=[N+]([O-])[C@H]1CSc2cc(O[C@H]3C[C@@H](Cl)CN3)ccc21,1.5

C10H7N3O (±3 kJ/mol)

isomer,relative enthalpy (kJ/mol)
N#Cc1cccc2cc(C(N)=O)[nH]c12,0.0
N#Cc1cc2cccc(C(N)=O)c2[nH]1,1.6
N#CCC(=O)Nc1cccc(C#N)c1,80.4

C11H18N5O4PS2 (±1.4 kJ/mol)

isomer,relative enthalpy (kJ/mol)
CC(C)c1cc(S(=O)(=O)N[P@](C)[C@@H](N)C#CS(C)(=O)=O)nnn1,0.0
CC(C)c1cc(S(=O)(=O)N[P@](C)[C@H](N)C#CS(C)(=O)=O)nnn1,18.3

C9H6BrN (±2 kJ/mol)

isomer,relative enthalpy (kJ/mol)
Brc1ccc2ccccc2n1,0.0
Brc1cnc2ccccc2c1,9.3
N#C/C=C/c1cccc(Br)c1,87.5
N#Cc1ccc(/C=C/Br)cc1,91.5
C=Cc1cc(Br)cc(C#N)c1,93.5

C5H10O4S (±0.8 kJ/mol)

isomer,relative enthalpy (kJ/mol)
COC(=O)[C@H](O)C[S@@](C)=O,0.0
COC(=O)[C@H](O)C[S@](C)=O,0.8